# Conformers of C[C@H]1CCC[C@@H]2NCc3csnc3[C@@H]2CC1 (calculated, isolated molecules, atoms numbered as in the SMILES, hydrogens last, ±0.004 eV)

{"conformer": "1", "shape": "differs in other angles", "delta_e_ev": 0.000}
{"conformer": "2", "shape": "differs in other angles", "delta_e_ev": 0.010}
{"conformer": "3", "shape": "differs in other angles", "delta_e_ev": 0.018}
{"conformer": "4", "shape": "differs in other angles", "delta_e_ev": 0.118}
{"conformer": "5", "shape": "differs in other angles", "delta_e_ev": 0.163}